Computed reaction thermochemistry (gas phase, 298.15 K, ±2 to 5 kJ/mol)

reaction: type; ΔH (kJ/mol); ΔG (kJ/mol); log10 K
CNC1SC1C(C)=O + chlorine, ClCl → CC(=O)C1SC1NCCl + hydrogen chloride, Cl: chlorination of a saturated carbon; -130.6; -127.6; 22.4
CNC1SC1C(C)=O + water, O → CNC1SC1C(C)(O)O: hydration of the carbonyl group; -34.2; 16.2; -2.8
CNC1SC1C(C)=O + hydrogen peroxide, OO → CNC1C(C(C)=O)S1=O + water, O: oxidation of the sulfur atom with hydrogen peroxide; -215.6; -212.7; 37.3
CNC1SC1C(C)=O + methanol, CO → CNC1SC1C(C)(O)OC: addition of methanol to the carbonyl group; -38.0; 17.2; -3.0
CNC1SC1C(C)=O + chlorine, ClCl → CNC1SC1C(=O)CCl + hydrogen chloride, Cl: chlorination of a saturated carbon; -97.9; -96.4; 16.9
CNC1SC1C(C)=O + methane, C → ethane, CC + CNC1SC1C=O: exchange of groups with methane; 45.6; 42.2; -7.4
CNC1SC1C(C)=O + hydroxylamine, NO → CNC1SC1C(C)=NO + water, O: oxime formation; -40.1; -34.7; 6.1
CNC1SC1C(C)=O + methylamine, CN → CN=C(C)C1SC1NC + water, O: imine formation with methylamine; -2.4; -0.4; 0.1
CNC1c2c(cc(C(C)=O)c(C=O)c2OC)C1F + hydroxylamine, NO → CNC1c2c(cc(C(C)=NO)c(C=O)c2OC)C1F + water, O: oxime formation; -44.4; -38.1; 6.7
CNC1c2c(cc(C(C)=O)c(C=O)c2OC)C1F + hydrogen, [H][H] → CNC1c2c(cc(C(C)O)c(C=O)c2OC)C1F: hydrogenation of the C=O bond; -60.3; -18.0; 3.1
CNC1c2c(cc(C(C)=O)c(C=O)c2OC)C1F + hydroxylamine, NO → CNC1c2c(cc(C(C)=O)c(C=NO)c2OC)C1F + water, O: oxime formation; -50.7; -46.4; 8.1
CNC1c2c(cc(C(C)=O)c(C=O)c2OC)C1F + hydrogen cyanide, C#N → CNC1c2c(cc(C(C)(O)C#N)c(C=O)c2OC)C1F: addition of hydrogen cyanide to the carbonyl group; -40.9; 11.4; -2.0
CNC1c2c(cc(C(C)=O)c(C=O)c2OC)C1F + hydrogen peroxide, OO → CNC1c2c(cc(C(C)=O)c(C(=O)O)c2OC)C1F + water, O: oxidation of the C(=O)-H group with hydrogen peroxide; -351.8; -345.1; 60.5
CNC1c2c(cc(C(C)=O)c(C=O)c2OC)C1F + methylamine, CN → CN=C(C)c1cc2c(c(OC)c1C=O)C(NC)C2F + water, O: imine formation with methylamine; -5.0; 1.4; -0.3
CNC1c2c(cc(C(C)=O)c(C=O)c2OC)C1F + methane, C → ethane, CC + CNC1c2c(cc(C=O)c(C=O)c2OC)C1F: exchange of groups with methane; 35.1; 31.6; -5.5
CNC1c2c(cc(C(C)=O)c(C=O)c2OC)C1F + water, O → CNC1c2c(cc(C(C)=O)c(C(O)O)c2OC)C1F: hydration of the carbonyl group; -32.2; 18.7; -3.3
CNC1c2cc(C(C)C)c(NN)c(S(C)(=O)=O)c2CC1C=O + hydrogen cyanide, C#N → CNC1c2cc(C(C)C)c(NN)c(S(C)(=O)=O)c2CC1C(O)C#N: addition of hydrogen cyanide to the carbonyl group; -55.9; -7.8; 1.4
CNC1c2cc(C(C)C)c(NN)c(S(C)(=O)=O)c2CC1C=O + water, O → CNC1c2cc(C(C)C)c(NN)c(S(C)(=O)=O)c2CC1C(O)O: hydration of the carbonyl group; -31.4; 20.9; -3.7
CNC1c2cc(C(C)C)c(NN)c(S(C)(=O)=O)c2CC1C=O + chlorine, ClCl → CNC1c2cc(C(C)C)c(NN)c(S(=O)(=O)CCl)c2CC1C=O + hydrogen chloride, Cl: chlorination of a saturated carbon; -96.6; -92.5; 16.2
CNC1c2cc(C(C)C)c(NN)c(S(C)(=O)=O)c2CC1C=O + hydrogen peroxide, OO → CNC1c2cc(C(C)C)c(NN)c(S(C)(=O)=O)c2CC1C(=O)O + water, O: oxidation of the C(=O)-H group with hydrogen peroxide; -365.1; -357.6; 62.6
CNC1c2cc(C(C)C)c(NN)c(S(C)(=O)=O)c2CC1C=O + methylamine, CN → CN=CC1Cc2c(cc(C(C)C)c(NN)c2S(C)(=O)=O)C1NC + water, O: imine formation with methylamine; -16.0; -7.8; 1.4
CNC1c2cc(C(C)C)c(NN)c(S(C)(=O)=O)c2CC1C=O + methane, C → formaldehyde, C=O + CNC1c2cc(C(C)C)c(NN)c(S(C)(=O)=O)c2CC1C: exchange of groups with methane; 53.9; 48.5; -8.5
CNC1c2cc(C(C)C)c(NN)c(S(C)(=O)=O)c2CC1C=O + nitric acid, O[N+](=O)[O-] → CNC1c2c(c(S(C)(=O)=O)c(NN)c(C(C)C)c2[N+](=O)[O-])CC1C=O + water, O: nitration of the aromatic ring with nitric acid; -101.5; -93.0; 16.3
CNC1c2cc(C(C)C)c(NN)c(S(C)(=O)=O)c2CC1C=O + methane, C → propane, CCC + CNC1c2cc(C)c(NN)c(S(C)(=O)=O)c2CC1C=O: exchange of groups with methane; 12.6; 4.2; -0.7
CNC1c2cncc(OC(F)(F)F)c2CC1C(F)F + chlorine, ClCl → CNC1(Cl)c2cncc(OC(F)(F)F)c2CC1C(F)F + hydrogen chloride, Cl: chlorination of a saturated carbon; -134.4; -129.0; 22.6
CNC1c2cncc(OC(F)(F)F)c2CC1C(F)F + chlorine, ClCl → CNC1c2c(Cl)ncc(OC(F)(F)F)c2CC1C(F)F + hydrogen chloride, Cl: chlorination of the aromatic ring; -127.9; -125.9; 22.1
CNC1c2cncc(OC(F)(F)F)c2CC1C(F)F + nitric acid, O[N+](=O)[O-] → CNC1c2c([N+](=O)[O-])ncc(OC(F)(F)F)c2CC1C(F)F + water, O: nitration of the aromatic ring with nitric acid; -116.3; -109.2; 19.1
CNC1c2cncc(OC(F)(F)F)c2CC1C(F)F + methane, C → CNC1c2cncc(OC(F)(F)F)c2CC1C + FCF: exchange of groups with methane; 37.1; 29.3; -5.1
CNC1c2cncc(OC(F)(F)F)c2CC1C(F)F + nitric acid, O[N+](=O)[O-] → CNC1c2cnc([N+](=O)[O-])c(OC(F)(F)F)c2CC1C(F)F + water, O: nitration of the aromatic ring with nitric acid; -95.8; -91.0; 15.9
CNC1c2cncc(OC(F)(F)F)c2CC1C(F)F + chlorine, ClCl → CNC1c2cnc(Cl)c(OC(F)(F)F)c2CC1C(F)F + hydrogen chloride, Cl: chlorination of the aromatic ring; -119.1; -116.8; 20.5
CNC1c2cncc(OC(F)(F)F)c2CC1C(F)F + chlorine, ClCl → CNC1c2cncc(OC(F)(F)F)c2CC1(Cl)C(F)F + hydrogen chloride, Cl: chlorination of a saturated carbon; -119.4; -114.7; 20.1
CNC=CC(C)(F)P(CCl)c1ccccc1 + nitric acid, O[N+](=O)[O-] → CNC=CC(C)(F)P(CCl)c1ccccc1[N+](=O)[O-] + water, O: nitration of the aromatic ring with nitric acid; -104.8; -94.8; 16.6
CNC=CC(C)(F)P(CCl)c1ccccc1 + chlorine, ClCl → CNC=CC(C)(F)P(CCl)c1ccc(Cl)cc1 + hydrogen chloride, Cl: chlorination of the aromatic ring; -121.9; -119.1; 20.9
CNC=CC(C)(F)P(CCl)c1ccccc1 + water, O → CNCC(O)C(C)(F)P(CCl)c1ccccc1: addition of water to the C=C bond; -14.5; 35.6; -6.2
CNC=CC(C)(F)P(CCl)c1ccccc1 + nitric acid, O[N+](=O)[O-] → CNC=CC(C)(F)P(CCl)c1ccc([N+](=O)[O-])cc1 + water, O: nitration of the aromatic ring with nitric acid; -125.7; -119.1; 20.9
CNC=CC(C)(F)P(CCl)c1ccccc1 + water, O → CNC(O)CC(C)(F)P(CCl)c1ccccc1: addition of water to the C=C bond; -29.0; 19.9; -3.5
CNC=CC(C)(F)P(CCl)c1ccccc1 + hydrogen chloride, Cl → CNC(Cl)CC(C)(F)P(CCl)c1ccccc1: addition of hydrogen chloride to the C=C bond; -45.2; 2.7; -0.5
CNC=CC(C)(F)P(CCl)c1ccccc1 + hydrogen, [H][H] → CNCCC(C)(F)P(CCl)c1ccccc1: hydrogenation of the C=C bond; -88.7; -50.7; 8.9
CNC=CC(C)(F)P(CCl)c1ccccc1 + 1,3-butadiene, C=CC=C → CNC1CC=CCC1C(C)(F)P(CCl)c1ccccc1: Diels-Alder reaction with 1,3-butadiene; -132.5; -66.7; 11.7